Geometry, calculated (gas phase, Å, at the energy minimum)

35
C12H22O
H 1.032 0.723 1.966
H 1.209 -3.504 0.893
H 0.171 -1.444 1.392
C -0.494 -1.031 -0.626
H -2.342 2.705 2.176
C -0.358 0.318 -1.324
C 1.658 0.816 1.073
C -0.319 1.569 -0.436
H 0.187 -2.041 -2.413
H 0.534 0.310 -1.959
H 2.300 -0.469 -0.538
H 2.599 -1.110 1.059
H -1.537 -2.256 -2.116
C -1.546 2.816 1.434
H -2.363 1.295 0.169
H -1.030 -3.675 -0.143
H 1.873 -2.885 -0.613
H 0.045 -4.290 -1.399
H -1.210 0.407 -2.006
H -0.628 3.040 1.974
C 0.980 -2.896 0.018
H -1.212 0.718 1.353
C -0.563 -2.188 -1.630
H 1.757 1.948 -0.735
C -1.402 1.528 0.642
O -1.786 3.952 0.615
C 1.862 -0.568 0.460
H -2.610 3.810 0.145
H 1.075 2.829 0.607
H 2.623 1.190 1.422
H -0.556 2.417 -1.083
C 0.615 -1.444 0.392
C -0.198 -3.413 -0.801
H -1.443 -1.029 -0.083
C 1.078 1.853 0.118

Structure: OCC[C@H]1CCC[C@@H]2CCC[C@@H]2C1

35
C13H15N5OS
N 4.519 0.905 -1.964
C 0.276 -1.920 1.652
N 1.164 -0.122 -0.797
H 3.820 2.714 -0.615
H 5.802 -0.141 -3.173
H -1.815 2.397 -0.593
H -2.679 -1.126 3.737
H -1.575 -2.645 1.005
H -4.400 -1.327 4.130
N -4.264 1.884 0.545
C -1.541 -0.512 0.681
C 2.713 -1.164 -2.314
H 4.239 -2.043 -3.562
N 3.100 2.016 -0.520
C 3.330 0.952 -1.360
H -4.497 2.379 -0.302
H -5.050 1.340 0.872
H 0.631 -2.895 1.953
C 4.820 -0.153 -2.720
C -2.904 -0.175 0.961
C -0.935 -1.775 1.102
H 0.888 -1.018 -0.426
N -1.992 1.520 -0.132
H 0.924 -1.072 1.835
C -3.686 -0.782 3.516
S -4.099 -1.135 1.788
H -3.771 0.282 3.716
H 1.995 -1.965 -2.441
C 2.382 -0.085 -1.514
C 0.238 0.865 -0.729
O 0.389 1.972 -1.247
C -1.004 0.561 -0.013
C -3.133 1.093 0.446
C 3.956 -1.213 -2.934
H 2.161 2.388 -0.582

Structure: C=Cc1c(C(=O)Nc2cccnc2N)[nH]c(N)c1SC

25
C9H13NOS
O 0.348 2.654 -1.674
H 1.482 4.277 0.096
H 0.126 -4.861 1.000
C -0.484 -1.172 -0.048
H 2.349 2.880 0.056
N 1.476 3.298 0.350
C -0.679 0.270 -0.431
H -1.963 2.961 -0.459
C -0.632 -2.942 1.599
S -1.100 3.455 0.435
C -0.850 -1.622 1.221
H -0.716 0.367 -1.516
H -1.315 -0.933 1.915
C -0.041 -3.833 0.709
H 1.405 0.758 -0.267
C 0.329 -3.396 -0.557
C 0.452 1.135 0.116
H 0.784 -4.083 -1.256
C 0.108 -2.074 -0.930
C 0.374 2.606 -0.260
H -1.630 0.627 -0.032
H 0.222 3.572 -1.933
H 0.394 -1.737 -1.919
H 0.485 1.070 1.203
H -0.926 -3.276 2.584

Structure: N[C@](O)(S)CCc1ccccc1